Geometry, computed (isolated molecules, Å, at the energy minimum):

**CC(=O)c1ccc(NN(/C=N/O)B(O)O)s1, C7H10BN3O4S**

26
CC(=O)c1ccc(NN(/C=N/O)B(O)O)s1
C 1.957 0.146 0.742
H -0.472 -1.320 2.523
H -2.409 -0.431 -2.773
C 0.089 -0.760 1.791
O -3.023 1.949 -2.407
H -1.641 -3.577 -2.072
O -2.803 2.596 -0.130
N -1.864 0.047 0.497
C 4.434 0.019 1.283
B -2.689 1.675 -1.118
O 3.555 1.203 -0.594
O -1.935 -2.751 -2.459
C 1.496 -0.618 1.785
C -2.164 -0.689 -1.750
H -3.326 2.851 -2.515
H 4.411 -1.068 1.352
C 3.328 0.516 0.386
N -2.193 0.349 -0.835
N -1.879 -1.869 -1.362
C -0.485 -0.094 0.738
H 5.386 0.342 0.875
H -2.356 -0.793 0.780
S 0.662 0.702 -0.260
H 2.148 -1.066 2.519
H -2.540 2.220 0.715
H 4.312 0.420 2.289

Rotational constants (GHz): 0.722, 0.280, 0.251

**CC(=O)c1ccc(NN(/C=N\O)B(O)O)s1, C7H10BN3O4S**

26
CC(=O)c1ccc(NN(/C=N\O)B(O)O)s1
H 2.923 -3.799 -0.589
O 0.808 -2.692 -2.554
H 1.985 -4.752 -1.762
O 0.577 3.605 -0.949
N -1.103 2.152 0.047
H -2.932 1.699 -0.854
N -0.095 1.675 0.910
B -0.692 3.128 -0.938
H 1.090 3.200 -0.243
H 1.855 -2.489 1.406
O -2.295 1.033 2.238
H 1.385 -4.507 -0.105
S 0.188 -0.300 -0.936
O -1.627 3.539 -1.836
C 1.347 -1.684 0.896
C 0.961 -0.476 1.522
C 1.001 -1.739 -0.431
N -3.017 1.036 1.022
C 1.204 -2.810 -1.408
C 0.329 0.365 0.641
H -0.400 1.756 1.870
H -2.900 0.570 2.820
H -1.268 4.171 -2.459
C -2.382 1.604 0.071
C 1.921 -4.050 -0.936
H 1.139 -0.232 2.558

Rotational constants (GHz): 0.784, 0.293, 0.259

**CC(=O)c1ccc(NN)c2nncnc12, C9H9N5O**

24
CC(=O)c1ccc(NN)c2nncnc12
C 0.569 -1.568 2.175
C -1.083 0.043 1.340
H 2.621 -2.009 1.765
N 1.906 -0.979 -0.498
H 3.324 -1.098 -1.976
O 0.017 -1.537 3.259
H -2.566 3.375 -0.667
N -2.692 2.838 -1.518
C 2.394 -0.641 -1.668
C 0.095 -0.641 1.098
C 0.161 0.520 -1.067
C -1.079 1.191 -0.783
N -1.588 2.013 -1.727
H 1.762 -3.193 2.790
C -1.677 0.936 0.439
N 0.749 0.812 -2.243
H -1.024 2.214 -2.535
H -2.607 1.417 0.703
C 0.737 -0.393 -0.146
H 1.505 -3.119 1.019
C 1.686 -2.542 1.924
H -3.522 2.267 -1.412
N 1.874 0.235 -2.563
H -1.563 -0.141 2.291

Rotational constants (GHz): 0.910, 0.516, 0.331

**CC(=O)c1ccc(NO)cc1S(C)(=O)=O, C9H11NO4S**

26
CC(=O)c1ccc(NO)cc1S(C)(=O)=O
H -3.471 0.102 -1.930
S 1.108 1.891 -0.683
H -2.334 -2.447 0.267
C 1.165 2.882 0.773
H 3.716 -1.672 1.134
H 1.833 3.709 0.537
C -1.258 0.585 -0.783
H 3.059 -1.368 -0.496
C -2.122 -0.490 -0.573
C 1.864 -0.622 1.071
N -3.446 -0.371 -1.036
H -0.035 -2.513 1.152
O -4.050 -1.638 -1.244
O 0.465 2.656 -1.712
H -1.565 1.446 -1.363
C 2.815 -1.647 0.530
H -4.842 -1.592 -0.703
C -1.675 -1.605 0.126
O 2.147 0.121 1.986
H 2.346 -2.631 0.500
C 0.028 0.544 -0.271
C 0.496 -0.564 0.443
H 1.554 2.280 1.589
H 0.163 3.248 0.980
C -0.373 -1.636 0.615
O 2.411 1.332 -0.908

Rotational constants (GHz): 0.821, 0.406, 0.304